**Reaction thermochemistry, calculated (gas phase, 298.15 K, machine-learned potential, ±0.6 kcal/mol)**

reaction: heat of reaction (kcal/mol); ΔG (kcal/mol)
- CSC(C)CN + C (methane) ⇌ CC (ethane) + CSCCN: 4.3; 3.3
- CC(=O)NC=[O+][O-] + O (water) ⇌ CC(=O)O (acetic acid) + NC=[O+][O-]: -3.4; -4.6
- C#CCC#CCCO + ClCl (chlorine) ⇌ C#CCC#CC(Cl)CO + Cl (hydrogen chloride): -27.3; -26.7
- C=C(C)c1ccccc1 (isopropenylbenzene) + O[N+](=O)[O-] (nitric acid) ⇌ C=C(C)c1ccc([N+](=O)[O-])cc1 + O (water): -31.3; -30.2